# Acidities (computed, gas phase, 298.15 K, from a machine-learned potential, ±0.03 eV)

## COC(=O)c1cccc(C(=O)NCOC(C)=O)c1

ion formed: atom; deprotonation enthalpy (eV)
COC(=O)c1cccc(C(=O)[N-]COC(C)=O)c1: N; 14.941
[CH2-]C(=O)OCNC(=O)c1cccc(C(=O)OC)c1: C; 15.516

## COC(=O)CC(C)P(C)(C)=O

COC(=O)[CH-]C(C)P(C)(C)=O: C; 15.476

## C#Cc1cc(-c2ccccc2)oc1CO

[C-]#Cc1cc(-c2ccccc2)oc1CO: C; 15.750
C#Cc1cc(-c2ccccc2)oc1C[O-]: O; 15.910

## C[Si](C)(C)c1cccnc1S(C)(=O)=O

[CH2-]S(=O)(=O)c1ncccc1[Si](C)(C)C: C; 15.680

## CC(C)(CC#CCO)n1nnc(Br)n1

CC(C)(CC#CC[O-])n1nnc(Br)n1: O; 15.712

## CC(=O)OC1CC(c2ccccc2)OC1=O

CC(=O)O[C-]1CC(c2ccccc2)OC1=O: C; 15.499
[CH2-]C(=O)OC1CC(c2ccccc2)OC1=O: C; 15.583